# Enthalpies of isomers, computed (isolated molecules, 298.15 K)

## C12H13N3O2 (±0.3 kcal/mol)

isomer: enthalpy above the lowest of these (kcal/mol)
- CN(C)CC(=O)O/N=C/c1ccc(C#N)cc1: 0.0
- CN(C)CC(=O)O/N=C\c1ccc(C#N)cc1: 2.2

## C6H11BrN2O4S (±0.2 kcal/mol)

- COC(=O)[C@H]1C[C@H](S(N)(=O)=O)N[C@H]1Br: 0.0
- COC(=O)[C@H]1C[C@@H](S(N)(=O)=O)N[C@@H]1Br: 0.0
- COC(=O)[C@H]1C[C@@H](S(N)(=O)=O)N[C@H]1Br: 1.7
- COC(=O)[C@H]1C[C@H](S(N)(=O)=O)N[C@@H]1Br: 2.6

## C5H7NO4 (±0.2 kcal/mol)

- COC(=O)[C@H]1O[C@@H]1C(N)=O: 0.0
- COC(=O)[C@H]1O[C@H]1C(N)=O: 0.1

## C5H13NOS (±0.4 kcal/mol)

- CC(C)C[C@](N)(O)S: 0.0
- CSC[C@H](N)CCO: 9.0
- CC[C@H](N)C[S@@](C)=O: 19.3
- COC[C@H](N)CSC: 19.7
- COCC[C@H](N)SC: 19.9
- CSCC[N+](C)(C)[O-]: 64.0

## C7H10O5S (±0.2 kcal/mol)

- CC(=O)[C@H]1C[C@H](S(C)(=O)=O)OC1=O: 0.0
- CC(=O)[C@H]1C[C@@H](S(C)(=O)=O)OC1=O: 1.6

## C8H10ClN (±0.2 kcal/mol)

- N#C[C@H]1C=CCC[C@@H]1CCl: 0.0
- N#C[C@H]1C=CCC[C@H]1CCl: 0.1

## C9H11NO (±0.2 kcal/mol)

- CO[C@H]1N[C@@H]1c1ccccc1: 0.0
- CO[C@H]1N[C@H]1c1ccccc1: 0.5

## C10H11FO3 (±0.6 kcal/mol)

- CC(=O)O[C@H](CO)c1ccc(F)cc1: 0.0
- CC(=O)O[C@H](F)COc1ccccc1: 4.5